## Geometry (calculated, gas phase, Å, at the energy minimum)

28
C7H9F2N5O3S2
N 1.9317 1.1578 -0.5537
N -1.6304 0.5561 1.3362
N 1.5394 2.0453 0.3916
O 2.3309 -2.1224 -1.1936
C 0.3968 1.8639 1.0150
C -0.4371 0.7342 0.7221
O 2.3567 -0.4367 -3.0164
C 1.2840 4.1092 2.2721
H -0.4039 -0.9025 -3.0205
F -3.6616 -0.3310 1.5409
C 0.1434 -1.7277 -2.5736
H 0.7933 -3.4210 -0.7300
C 1.1292 0.1490 -0.7629
S 1.6803 -1.0839 -1.9439
H -1.8575 1.1068 2.1492
O -1.9778 -2.2395 -1.6321
H -0.7893 -3.8532 -0.1576
C -0.7813 -2.4686 -1.6150
S -0.1288 2.9981 2.2276
H -2.4163 -0.9199 0.0728
N -0.0380 -0.1379 -0.1764
H 2.1861 3.5547 2.5078
H 0.4815 -2.4010 -3.3645
N -0.2070 -3.4152 -0.8491
H 1.0606 4.8284 3.0554
H 1.3958 4.6085 1.3155
F -1.9647 -1.6422 1.8698
C -2.4161 -0.6094 1.1134
SMILES: CSc1nnc(S(=O)(=O)CC(N)=O)nc1NC(F)F

28
C11H15NS
H -1.7411 0.1154 1.3210
H 2.3816 -2.2779 1.2533
H -0.6434 1.6638 2.4139
C -0.0633 -1.2477 1.4482
C -0.7682 0.1102 -1.2430
H 0.0366 1.7033 0.7580
H 1.0504 -1.0247 -1.2646
H 1.7586 -2.6620 2.8590
H -1.0611 3.2999 -2.3839
N 0.2821 -2.4701 1.3668
C 0.7617 2.1644 -2.3821
H 0.9843 2.2944 2.1320
H -2.1318 -1.5985 1.4257
S 1.0582 -0.0343 2.0934
C -1.4503 -0.8755 0.9790
C 0.5888 -0.0766 -1.5089
C 0.2545 1.5539 1.8121
H -2.6234 -0.8516 -0.8217
C 1.6171 -2.8474 1.7908
H -2.4035 1.4913 -1.3758
H 1.3525 2.9560 -2.8206
H 2.4008 0.7832 -2.2650
H 1.7651 -3.9061 1.6005
C -1.3491 1.3365 -1.5692
C -1.5718 -0.9548 -0.5511
H -1.2414 -1.9455 -0.8622
C -0.5935 2.3574 -2.1353
C 1.3497 0.9431 -2.0703
SMILES: C/N=C(/CCc1ccccc1)SC

20
C5H11NO2S
C -1.0130 0.0329 -1.6503
S 1.7192 0.2418 2.0369
H -0.9451 0.7465 -2.4708
H -1.2447 -2.2677 -0.4124
H -1.7373 0.4188 -0.9266
C -1.9689 -2.0521 -1.2012
H 2.0335 2.1311 0.6109
C 1.8108 1.0791 0.4569
N 1.1713 -1.0087 -1.0684
O -1.4235 -1.1940 -2.1885
C 0.7491 1.4698 2.9326
H -2.8595 -1.6041 -0.7534
H 2.5904 0.5926 -0.1218
H -2.2437 -2.9754 -1.7014
H 0.5648 1.0693 3.9262
C 0.3405 -0.0613 -0.9813
H 1.2960 2.4060 3.0226
H -0.2031 1.6386 2.4364
H 0.7855 -1.7204 -1.6834
O 0.5779 1.0572 -0.2629
SMILES: COCC(=N)OCSC

15
C4H8ClNO
C 0.4937 -0.0081 -0.4542
N 0.5961 -1.2560 -0.6942
H 1.9887 0.5691 -1.8888
O -1.9896 -1.4552 0.4505
C -0.5267 0.4937 0.5270
H 0.7000 1.7705 -1.6409
H -0.4904 -1.1913 1.8551
H -1.9253 -0.1742 2.0037
H 1.3280 -1.4441 -1.3766
Cl 2.3664 1.9129 -0.0000
C -1.2295 -0.6144 1.2922
C 1.3311 1.0287 -1.1570
H -1.3445 -1.8938 -0.1152
H -1.2638 1.0852 -0.0243
H -0.0344 1.1769 1.2228
SMILES: N=C(CCl)CCO